## Computed proton affinities (gas phase, 298.15 K, from a machine-learned potential, ±0.4 kcal/mol)

### CC(=O)C(C)CCN

ion formed: atom, proton affinity (kcal/mol)
CC(=O)C(C)CC[NH3+]: N, 231.0

### CC(=O)C(C)CF

CC(=[OH+])C(C)CF: O, 199.8